# Geometry (calculated, gas phase, Å, at the energy minimum)

## NC(=O)c1cccc(C(=O)OCC(=O)O)c1, C10H9NO5

25
C10H9NO5
C -0.07 -1.40 -1.15
C 2.34 0.01 -0.95
C -1.21 0.41 0.17
H 3.17 1.67 0.87
C -3.48 0.19 0.60
C -0.02 -0.19 -0.47
H 4.70 2.05 0.20
N 3.79 1.66 0.09
O -1.21 1.43 0.82
O 4.55 0.47 -1.67
H 3.19 -1.56 -2.12
C 1.09 -1.90 -1.74
H -3.59 1.27 0.46
O -4.48 0.44 2.70
H 1.17 1.46 0.16
H -4.41 0.21 3.63
C 2.28 -1.20 -1.65
C -3.43 -0.11 2.08
H -1.00 -1.94 -1.22
C 3.66 0.71 -0.89
H 1.05 -2.84 -2.28
O -2.34 -0.30 -0.06
H -4.34 -0.32 0.16
C 1.18 0.51 -0.36
O -2.58 -0.76 2.63

Rotational constants (GHz): 1.346, 0.233, 0.211

## CO/C=N/Cc1ccc(OC)cc1, C10H13NO2

26
C10H13NO2
C -1.97 0.24 -0.45
C 2.95 -2.54 2.74
C 1.17 0.43 1.68
H -0.16 2.99 -2.71
C 0.06 0.79 0.94
H -1.02 -2.27 0.01
H 2.15 -3.10 3.24
H 1.80 1.17 2.15
H -2.41 -0.65 -0.93
N -1.66 1.29 -1.41
H -2.26 0.07 -3.00
H 0.94 -2.94 1.32
H -1.80 3.64 -2.58
H 3.84 -2.55 3.36
H -0.95 3.68 -4.16
O -1.62 1.86 -3.63
H -0.18 1.84 0.82
C -0.75 -0.17 0.33
C -0.41 -1.50 0.48
C 1.50 -0.92 1.83
C 0.71 -1.90 1.23
C -1.10 3.12 -3.24
H 3.17 -3.02 1.78
O 2.60 -1.18 2.57
C -1.87 1.01 -2.62
H -2.73 0.63 0.24

Rotational constants (GHz): 2.201, 0.304, 0.290

## CO/C=N\Cc1ccc(OC)cc1, C10H13NO2

26
C10H13NO2
C 0.48 0.68 0.74
H 3.23 0.92 3.77
O 2.04 -0.78 3.74
C -2.70 0.47 -4.68
H -1.81 -0.63 -0.98
C -0.76 -0.42 -1.17
C 2.51 0.38 4.39
C 1.17 0.62 1.96
H -0.11 -2.61 0.28
C 1.38 -0.61 2.56
H 1.52 1.54 2.40
O -2.09 0.08 -3.45
H -0.41 -1.22 -1.84
H -3.40 -0.32 -4.94
H 2.99 0.05 5.30
N -0.63 0.86 -1.85
H -1.96 0.57 -5.47
H -1.22 1.96 -3.46
H 0.33 1.64 0.26
H 1.68 1.05 4.64
H 1.10 -2.72 2.43
C 0.24 -1.70 0.75
C 0.02 -0.47 0.12
H -3.24 1.41 -4.56
C 0.92 -1.77 1.95
C -1.28 1.02 -2.91

Rotational constants (GHz): 3.456, 0.269, 0.251

## CCO[C@H]1CCC[C@H](F)C1, C8H15FO

25
C8H15FO
C -0.38 -1.00 0.62
H 1.64 3.39 1.67
O 0.40 1.32 0.68
H 2.46 2.53 2.97
H -1.32 -0.65 1.07
H -1.60 0.99 -0.87
C -1.00 -0.56 -2.21
C 1.59 2.53 2.33
H 2.44 1.15 0.90
H 1.21 -0.13 -0.54
C -0.67 0.60 -1.29
H -2.55 -1.46 -1.08
H 0.70 2.62 2.94
H -1.68 -0.23 -3.00
C 1.54 1.25 1.52
C -0.65 -2.17 -0.32
C 0.23 0.17 -0.14
H -0.20 1.40 -1.85
H 0.29 -2.53 -0.73
H 0.27 -1.31 1.43
H -1.72 -2.57 -2.17
F 0.18 -0.96 -2.85
H 1.48 0.38 2.18
C -1.57 -1.75 -1.47
H -1.10 -3.00 0.23

Rotational constants (GHz): 2.736, 0.697, 0.626

## CCO[C@H]1CCC[C@@H](F)C1, C8H15FO

25
C8H15FO
H -1.21 2.12 -2.45
C 0.05 0.39 -2.73
H -0.27 0.20 -3.76
H 0.96 -1.68 -0.14
H -1.39 1.90 0.05
C 0.07 -0.74 2.38
C -1.02 1.16 -1.96
C -0.31 0.06 0.18
H -0.20 0.54 4.09
H 0.74 -1.53 2.05
H -0.95 -1.15 2.40
H -1.97 0.61 -2.00
H -0.56 -1.56 -2.08
C -0.61 1.38 -0.51
C 0.76 -0.71 -0.60
C 0.33 -0.92 -2.03
H 0.45 -1.06 4.47
H 1.48 0.16 3.72
H 1.68 -0.13 -0.59
F 1.34 -1.60 -2.71
H 0.97 0.97 -2.76
C 0.47 -0.25 3.75
O 0.11 0.36 1.49
H -1.23 -0.54 0.22
H 0.29 2.00 -0.47

Rotational constants (GHz): 2.364, 0.708, 0.573

## Nc1ccc(C[C@H]([SiH3])N=O)cc1, C8H12N2OSi

24
C8H12N2OSi
H -2.93 1.61 -0.55
H 2.61 -1.48 1.53
N -0.44 3.69 -1.02
C -0.30 2.37 -0.40
C 0.79 -2.41 0.86
H 2.25 0.59 0.25
H -1.42 -0.99 -1.28
C 0.14 1.25 -1.34
C 1.72 -1.37 0.91
H 0.50 -4.38 1.27
H -1.76 0.95 1.47
H -0.61 1.11 -2.12
H 0.42 2.52 0.41
N 0.97 -3.56 1.63
H -2.41 3.25 1.15
H 1.93 -3.77 1.85
C 0.38 -0.04 -0.61
H -1.07 -3.05 0.00
O -0.51 3.67 -2.23
C -0.34 -2.26 0.06
C -0.53 -1.08 -0.66
H 1.05 1.58 -1.86
Si -1.96 2.02 0.48
C 1.51 -0.21 0.19

Rotational constants (GHz): 1.902, 0.398, 0.372